## Reaction enthalpies from bond strengths (calculated, gas phase, 298.15 K, bond dissociation enthalpies in kcal/mol, from a machine-learned potential, ±0.6 kcal/mol)

COC(=O)c1coc(C2CC2)n1 + Cl (hydrogen chloride) → Clc1coc(C2CC2)n1 + COC=O (methyl formate); broken C-C in COC(=O)c1coc(C2CC2)n1 112.2, Cl-H in Cl (hydrogen chloride) 103.0; formed C-Cl in Clc1coc(C2CC2)n1 100.4, C-H in COC=O (methyl formate) 99.4; ΔH 215.2 - 199.8 = 15.4 kcal/mol